## Calculated conformers (gas phase, atoms numbered as in the SMILES, hydrogens last, machine-learned potential, ±0.4 kJ/mol)

### CSC[C@](C(=O)O)(c1cccnn1)[C@@H]1CC[C@@H](F)C1

conformer,shape,energy above the lowest (kJ/mol)
1,C1-S2-C3-C4 -112°; S2-C3-C4-C5 71°; C3-C4-C5-O6 31°; C4-C5-O7-H25 10°; C3-C4-C8-C9 -30°; hydrogen bond O7-H···N13 1.66 Å,0.00
2,C1-S2-C3-C4 67°; S2-C3-C4-C5 40°; C3-C4-C5-O6 -113°; C4-C5-O7-H25 -174°; C3-C4-C8-C9 152°,12.82
3,C1-S2-C3-C4 -96°; S2-C3-C4-C5 -51°; C3-C4-C5-O6 130°; C4-C5-O7-H25 178°; C3-C4-C8-C9 145°,14.02
4,C1-S2-C3-C4 166°; S2-C3-C4-C5 -60°; C3-C4-C5-O6 128°; C4-C5-O7-H25 178°; C3-C4-C8-C9 144°,15.71
5,C1-S2-C3-C4 101°; S2-C3-C4-C5 179°; C3-C4-C5-O6 7°; C4-C5-O7-H25 177°; C3-C4-C8-C9 -91°,15.92

### C/N=C(/O)CCC(C)=O

conformer,shape,energy above the lowest (kJ/mol)
1,N2-C3-O4-H13 0°; N2-C3-C5-C6 -126°; C3-C5-C6-C7 68°; C5-C6-C7-C8 -165°,0.00
2,N2-C3-O4-H13 -1°; N2-C3-C5-C6 159°; C3-C5-C6-C7 -63°; C5-C6-C7-C8 163°,1.33
3,N2-C3-O4-H13 0°; N2-C3-C5-C6 -103°; C3-C5-C6-C7 -179°; C5-C6-C7-C8 178°,3.33
4,N2-C3-O4-H13 0°; N2-C3-C5-C6 -173°; C3-C5-C6-C7 178°; C5-C6-C7-C8 -179°,4.48

### CC(C)CSSCC=O

conformer,shape,energy above the lowest (kJ/mol)
1,C1-C2-C4-S5 177°; C2-C4-S5-S6 -67°; C4-S5-S6-C7 93°; S5-S6-C7-C8 56°; S6-C7-C8-O9 -125°,0.00
2,C1-C2-C4-S5 -169°; C2-C4-S5-S6 -174°; C4-S5-S6-C7 -90°; S5-S6-C7-C8 71°; S6-C7-C8-O9 -115°,4.18
3,C1-C2-C4-S5 -170°; C2-C4-S5-S6 -91°; C4-S5-S6-C7 -92°; S5-S6-C7-C8 73°; S6-C7-C8-O9 -112°,5.15
4,C1-C2-C4-S5 -171°; C2-C4-S5-S6 178°; C4-S5-S6-C7 84°; S5-S6-C7-C8 59°; S6-C7-C8-O9 -126°,5.22
5,C1-C2-C4-S5 -62°; C2-C4-S5-S6 -67°; C4-S5-S6-C7 95°; S5-S6-C7-C8 76°; S6-C7-C8-O9 125°,5.32

### C=C[C@H]1CN[C@@]2(N(C)CO)Nc3ccnnc3O[C@H](P(C)C)[C@H]12

conformer,shape,energy above the lowest (kJ/mol)
1,C1-C2-C3-C4 4°; N5-C6-N7-C8 116°; C6-N7-C9-O10 75°; N7-C9-O10-H36 71°; O18-C19-P20-C21 99°; hydrogen bond N5-H···O10 2.04 Å,0.00
2,C1-C2-C3-C4 -111°; N5-C6-N7-C8 115°; C6-N7-C9-O10 79°; N7-C9-O10-H36 167°; O18-C19-P20-C21 102°; hydrogen bond N5-H···O10 2.04 Å,0.34
3,C1-C2-C3-C4 -106°; N5-C6-N7-C8 -53°; C6-N7-C9-O10 -135°; N7-C9-O10-H36 60°; O18-C19-P20-C21 152°,6.36
4,C1-C2-C3-C4 110°; N5-C6-N7-C8 166°; C6-N7-C9-O10 62°; N7-C9-O10-H36 -164°; O18-C19-P20-C21 128°,10.03
5,C1-C2-C3-C4 5°; N5-C6-N7-C8 64°; C6-N7-C9-O10 -161°; N7-C9-O10-H36 65°; O18-C19-P20-C21 151°,15.15

### O=C(CC1CCCC1)c1cnc2c(c1)CCCS2

conformer,shape,energy above the lowest (kJ/mol)
1,O1-C2-C3-C4 -7°; C2-C3-C4-C5 -71°; O1-C2-C9-C10 -180°,0.00
2,O1-C2-C3-C4 6°; C2-C3-C4-C5 67°; O1-C2-C9-C10 177°,0.06
3,O1-C2-C3-C4 -103°; C2-C3-C4-C5 59°; O1-C2-C9-C10 -174°,1.03
4,O1-C2-C3-C4 -100°; C2-C3-C4-C5 62°; O1-C2-C9-C10 -177°,1.04
5,O1-C2-C3-C4 -7°; C2-C3-C4-C5 174°; O1-C2-C9-C10 -177°,2.95

### NC(=O)[C@H]1CCCSC1

conformer,shape,energy above the lowest (kJ/mol)
1,H10-N1-C2-O3 178°; N1-C2-C4-C5 122°; C2 on C4 equatorial,0.00
2,H10-N1-C2-O3 -8°; N1-C2-C4-C5 -62°; C2 on C4 equatorial,8.13
3,H10-N1-C2-O3 -6°; N1-C2-C4-C5 -80°,17.66
4,H10-N1-C2-O3 -3°; N1-C2-C4-C5 137°,19.75